Computed dissociation curves of CCl and BrBr, Cl···Br (gas phase, molecules kept rigid in the shapes that they have in contact, zero with the same shapes far apart, machine-learned potential, ±0.004 eV):

distance (Å): interaction energy (eV)
- 2.73: -0.046
- 2.93: -0.130
- 3.13: -0.149
- 3.33: -0.140
- 3.53: -0.120
- 3.83: -0.088
- 4.13: -0.063
- 4.63: -0.036
- 5.13: -0.020
- 6.13: -0.006
- 7.13: -0.002
- 9.13: -0.001